**Conformers of O=CN1CC[C@H]([N+](=O)[O-])CC1=O (calculated, gas phase, atoms numbered as in the SMILES, hydrogens last, machine-learned potential, ±0.1 kcal/mol)**

| conformer | shape | energy above the lowest (kcal/mol) |
| --- | --- | --- |
| 1 | O1-C2-N3-C4 -3°; C5-C6-N7-O8 -99° | 0.00 |
| 2 | O1-C2-N3-C4 1°; C5-C6-N7-O8 120° | 0.84 |
| 3 | O1-C2-N3-C4 2°; C5-C6-N7-O8 -54° | 1.63 |